# Bond strengths, calculated (gas phase, 298.15 K, from a machine-learned potential, ±0.03 eV)

## CC(Cl)c1c(C(N)=O)cnc2c1ncn2P(C)C

bond,radicals formed,bond dissociation enthalpy (eV)
C-Cl,C[CH]c1c(C(N)=O)cnc2c1ncn2P(C)C + [Cl],3.096
C-P,C[P]n1cnc2c(C(C)Cl)c(C(N)=O)cnc21 + [CH3],3.307
C-C,[CH3] + CP(C)n1cnc2c([CH]Cl)c(C(N)=O)cnc21,3.495
N-P,CC(Cl)c1c(C(N)=O)cnc2c1N=C[N]2 + C[P]C,3.746
C-H,C[C](Cl)c1c(C(N)=O)cnc2c1ncn2P(C)C + [H],3.890
C-N,CC(Cl)c1c([C]=O)cnc2c1ncn2P(C)C + [NH2],4.235
C-C,C[CH]Cl + CP(C)n1cnc2[c]c(C(N)=O)cnc21,4.241
C-H,[CH2]P(C)n1cnc2c(C(C)Cl)c(C(N)=O)cnc21 + [H],4.324
C-C,CC(Cl)c1[c]cnc2c1ncn2P(C)C + N[C]=O,4.345
C-H,[CH2]C(Cl)c1c(C(N)=O)cnc2c1ncn2P(C)C + [H],4.390
C-H,CC(Cl)c1c(C(N)=O)[c]nc2c1ncn2P(C)C + [H],4.795
N-H,CC(Cl)c1c(C([NH])=O)cnc2c1ncn2P(C)C + [H],4.924
C-H,CC(Cl)c1c(C(N)=O)cnc2c1n[c]n2P(C)C + [H],5.045

## CP(C)OC1(C(=O)c2nc3cnccc3s2)CCSC1

bond,radicals formed,bond dissociation enthalpy (eV)
C-O,CP(C)[O] + O=C([C]1CCSC1)c1nc2cnccc2s1,1.970
C-P,[CH3] + C[P]OC1(C(=O)c2nc3cnccc3s2)CCSC1,3.231
C-C,CP(C)O[C]1CCSC1 + O=[C]c1nc2cnccc2s1,3.679
C-H,CP(C)OC1(C(=O)c2nc3cnccc3s2)[CH]SCC1 + [H],3.906
O-P,C[P]C + [O]C1(C(=O)c2nc3cnccc3s2)CCSC1,3.907
C-H,CP(C)OC1(C(=O)c2nc3cnccc3s2)C[CH]SC1 + [H],4.014
C-C,CP(C)OC1([C]=O)CCSC1 + [c]1nc2cnccc2s1,4.166
C-H,CP(C)OC1(C(=O)c2nc3cnccc3s2)[CH]CSC1 + [H],4.296
C-H,[CH2]P(C)OC1(C(=O)c2nc3cnccc3s2)CCSC1 + [H],4.299
C-H,CP(C)OC1(C(=O)c2nc3[c]nccc3s2)CCSC1 + [H],4.665
C-H,CP(C)OC1(C(=O)c2nc3cn[c]cc3s2)CCSC1 + [H],4.705
C-H,CP(C)OC1(C(=O)c2nc3cnc[c]c3s2)CCSC1 + [H],4.940